Calculated bond lengths and angles (isolated molecules, atoms numbered as in the SMILES, hydrogens last):

O=C(O)[C@@H]1CCCC[C@H]1O:

bond     length (Å)
O1=C2    1.208
C2-O3    1.345
C2-C4    1.505
C4-C5    1.534
C5-C6    1.524
C6-C7    1.524
C7-C8    1.524
C8-C9    1.515
C9-O10   1.415
C9-C4    1.527
O3-H11   0.966
C4-H12   1.095
C5-H13   1.089
C5-H14   1.094
C6-H15   1.094
C6-H16   1.090
C7-H17   1.090
C7-H18   1.094
C8-H19   1.093
C8-H20   1.090
C9-H21   1.097
O10-H22  0.962

angle      value (degrees)
O1-C2-O3   121.9
O1-C2-C4   125.7
O3-C2-C4   112.5
C2-C4-C5   111.1
C2-C4-C9   110.7
C5-C4-C9   111.0
C4-C5-C6   110.5
C5-C6-C7   111.1
C6-C7-C8   111.0
C7-C8-C9   111.4
C8-C9-O10  107.7
C8-C9-C4   110.4
O10-C9-C4  111.8

O=C(O)[C@@H]1CCCC[C@H]1c1ccccc1:

bond     length (Å)
O1=C2    1.204
C2-O3    1.349
C2-C4    1.506
C4-C5    1.534
C5-C6    1.523
C6-C7    1.523
C7-C8    1.524
C8-C9    1.531
C9-C10   1.509
C10:C11  1.394
C11:C12  1.391
C12:C13  1.390
C13:C14  1.391
C14:C15  1.390
C9-C4    1.536
C15:C10  1.397
O3-H16   0.966
C4-H17   1.092
C5-H18   1.091
C5-H19   1.093
C6-H20   1.094
C6-H21   1.091
C7-H22   1.094
C7-H23   1.091
C8-H24   1.094
C8-H25   1.091
C9-H26   1.094
C11-H27  1.082
C12-H28  1.081
C13-H29  1.081
C14-H30  1.081
C15-H31  1.083

angle       value (degrees)
O1-C2-O3    122.4
O1-C2-C4    125.0
O3-C2-C4    112.6
C2-C4-C5    108.8
C2-C4-C9    110.0
C5-C4-C9    111.1
C4-C5-C6    111.0
C5-C6-C7    110.9
C6-C7-C8    110.9
C7-C8-C9    111.7
C8-C9-C10   112.2
C8-C9-C4    110.1
C10-C9-C4   111.5
C9-C10-C11  120.5

O=C[C@@H]1CCCC[C@H]1C(=O)O:

bond     length (Å)
O1=C2    1.207
C2-C3    1.506
C3-C4    1.534
C4-C5    1.524
C5-C6    1.524
C6-C7    1.524
C7-C8    1.535
C8-C9    1.506
C9=O10   1.204
C9-O11   1.347
C8-C3    1.521
C2-H12   1.106
C3-H13   1.095
C4-H14   1.094
C4-H15   1.091
C5-H16   1.094
C5-H17   1.091
C6-H18   1.090
C6-H19   1.094
C7-H20   1.090
C7-H21   1.094
C8-H22   1.092
O11-H23  0.966

angle       value (degrees)
O1-C2-C3    124.3
C2-C3-C4    109.0
C2-C3-C8    111.8
C4-C3-C8    111.2
C3-C4-C5    111.1
C4-C5-C6    110.9
C5-C6-C7    111.2
C6-C7-C8    111.0
C7-C8-C9    109.0
C7-C8-C3    110.8
C9-C8-C3    110.6
C8-C9-O10   125.4
C8-C9-O11   111.9
O10-C9-O11  122.7

O=C[C@@H]1CCCC[C@@H]1C(F)(F)F:

bond    length (Å)
O1=C2   1.208
C2-C3   1.516
C3-C4   1.528
C4-C5   1.526
C5-C6   1.524
C6-C7   1.525
C7-C8   1.528
C8-C9   1.512
C9-F10  1.341
C9-F11  1.339
C9-F12  1.341
C8-C3   1.541
C2-H13  1.102
C3-H14  1.095
C4-H15  1.089
C4-H16  1.093
C5-H17  1.090
C5-H18  1.090
C6-H19  1.094
C6-H20  1.090
C7-H21  1.093
C7-H22  1.090
C8-H23  1.094

angle      value (degrees)
O1-C2-C3   124.0
C2-C3-C4   112.3
C2-C3-C8   113.5
C4-C3-C8   109.5
C3-C4-C5   112.8
C4-C5-C6   111.5
C5-C6-C7   111.0
C6-C7-C8   110.0
C7-C8-C9   111.1
C7-C8-C3   111.7
C9-C8-C3   114.2
C8-C9-F10  113.0
C8-C9-F11  110.8
C8-C9-F12  112.1